Conformers (computed, isolated molecules, atoms numbered as in the SMILES, hydrogens last, ±0.4 kJ/mol)

NC[C@H]1CCC[C@H](S)C1:

conformer: shape | energy above the lowest (kJ/mol)
- 1: H10-N1-C2-C3 176°; N1-C2-C3-C4 176°; C6-C7-S8-H22 62°; C2 on C3 equatorial; S8 on C7 axial | 0.0
- 2: H10-N1-C2-C3 -61°; N1-C2-C3-C4 62°; C6-C7-S8-H22 63°; C2 on C3 equatorial; S8 on C7 axial | 0.5
- 3: H10-N1-C2-C3 -62°; N1-C2-C3-C4 62°; C6-C7-S8-H22 175°; C2 on C3 equatorial; S8 on C7 axial | 0.7
- 4: H10-N1-C2-C3 166°; N1-C2-C3-C4 -63°; C6-C7-S8-H22 175°; C2 on C3 equatorial; S8 on C7 axial | 2.8
- 5: H10-N1-C2-C3 -60°; N1-C2-C3-C4 -62°; C6-C7-S8-H22 -61°; C2 on C3 equatorial; S8 on C7 axial | 3.3

NC[C@H]1CCC[C@H]([N+](=O)[O-])C1:

- 1: H12-N1-C2-C3 -74°; N1-C2-C3-C4 62°; C6-C7-N8-O9 15°; C2 on C3 equatorial; N8 on C7 axial | 0.0
- 2: H12-N1-C2-C3 174°; N1-C2-C3-C4 178°; C6-C7-N8-O9 -64°; C2 on C3 axial; N8 on C7 equatorial | 0.8
- 3: H12-N1-C2-C3 -169°; N1-C2-C3-C4 174°; C6-C7-N8-O9 4°; C2 on C3 equatorial; N8 on C7 axial | 1.5
- 4: H12-N1-C2-C3 -67°; N1-C2-C3-C4 177°; C6-C7-N8-O9 118°; C2 on C3 equatorial; N8 on C7 axial | 1.6
- 5: H12-N1-C2-C3 168°; N1-C2-C3-C4 62°; C6-C7-N8-O9 -60°; C2 on C3 axial; N8 on C7 equatorial | 3.4

NC[C@H]1CCC[C@@H]([N+](=O)[O-])C1:

- 1: H12-N1-C2-C3 171°; N1-C2-C3-C4 175°; C6-C7-N8-O9 -120°; C2 on C3 equatorial; N8 on C7 equatorial | 0.0
- 2: H12-N1-C2-C3 -171°; N1-C2-C3-C4 63°; C6-C7-N8-O9 63°; C2 on C3 equatorial; N8 on C7 equatorial | 0.5
- 3: H12-N1-C2-C3 -55°; N1-C2-C3-C4 175°; C6-C7-N8-O9 59°; C2 on C3 equatorial; N8 on C7 equatorial | 1.8
- 4: H12-N1-C2-C3 56°; N1-C2-C3-C4 62°; C6-C7-N8-O9 -118°; C2 on C3 equatorial; N8 on C7 equatorial | 1.9
- 5: H12-N1-C2-C3 71°; N1-C2-C3-C4 64°; C6-C7-N8-O9 -6°; C2 on C3 axial; N8 on C7 axial | 10.2

O=C(O)[C@H]1CCC[C@@H](Br)C1:

- 1: O1-C2-O3-H11 -1°; O1-C2-C4-C5 -14°; C2 on C4 equatorial; Br9 on C8 equatorial | 0.0
- 2: O1-C2-O3-H11 1°; O1-C2-C4-C5 -110°; C2 on C4 equatorial; Br9 on C8 equatorial | 0.4
- 3: O1-C2-O3-H11 179°; O1-C2-C4-C5 -19°; C2 on C4 equatorial; Br9 on C8 equatorial | 22.3
- 4: O1-C2-O3-H11 -179°; O1-C2-C4-C5 -104°; C2 on C4 equatorial; Br9 on C8 equatorial | 22.6
- 5: O1-C2-O3-H11 -180°; O1-C2-C4-C5 118°; C2 on C4 equatorial; Br9 on C8 equatorial | 26.0

O=C(O)[C@H]1CCC[C@H](C(=O)O)C1:

- 1: O1-C2-O3-H13 0°; O1-C2-C4-C5 -108°; C7-C8-C9-O10 -125°; C8-C9-O11-H22 179°; C2 on C4 equatorial; C9 on C8 axial | 0.0
- 2: O1-C2-O3-H13 1°; O1-C2-C4-C5 8°; C7-C8-C9-O10 -104°; C8-C9-O11-H22 -178°; C2 on C4 axial; C9 on C8 equatorial | 1.5
- 3: O1-C2-O3-H13 0°; O1-C2-C4-C5 -9°; C7-C8-C9-O10 -124°; C8-C9-O11-H22 179°; C2 on C4 equatorial; C9 on C8 axial | 1.6
- 4: O1-C2-O3-H13 0°; O1-C2-C4-C5 92°; C7-C8-C9-O10 -129°; C8-C9-O11-H22 178°; C2 on C4 equatorial; C9 on C8 axial | 5.0

O=C(O)[C@H]1CCC[C@@H](C(=O)O)C1:

- 1: O1-C2-O3-H13 1°; O1-C2-C4-C5 -108°; C7-C8-C9-O10 12°; C8-C9-O11-H22 -178°; C2 on C4 equatorial; C9 on C8 equatorial | 0.0
- 2: O1-C2-O3-H13 -1°; O1-C2-C4-C5 -15°; C7-C8-C9-O10 14°; C8-C9-O11-H22 -178°; C2 on C4 equatorial; C9 on C8 equatorial | 0.8
- 3: O1-C2-O3-H13 0°; O1-C2-C4-C5 -109°; C7-C8-C9-O10 109°; C8-C9-O11-H22 178°; C2 on C4 equatorial; C9 on C8 equatorial | 0.9
- 4: O1-C2-O3-H13 0°; O1-C2-C4-C5 -112°; C7-C8-C9-O10 -126°; C8-C9-O11-H22 179°; C2 on C4 equatorial; C9 on C8 equatorial | 2.8
- 5: O1-C2-O3-H13 0°; O1-C2-C4-C5 118°; C7-C8-C9-O10 -119°; C8-C9-O11-H22 180°; C2 on C4 equatorial; C9 on C8 equatorial | 5.9